**Conformers, calculated (gas phase, atoms numbered as in the SMILES, hydrogens last, ±0.004 eV)**

CC(=O)c1cc(O[C@H](C)P(C)C)ccc1O[C@@H]1CCCCN1

conformer: shape, energy above the lowest (eV)
1: C1-C2-C4-C5 159°; C5-C6-O7-C8 179°; C6-O7-C8-C9 -79°; O7-C8-P10-C11 49°; C14-C15-O16-C17 -7°; O16 on C17 equatorial, 0.000
2: C1-C2-C4-C5 -133°; C5-C6-O7-C8 176°; C6-O7-C8-C9 -136°; O7-C8-P10-C11 53°; C14-C15-O16-C17 -105°; O16 on C17 equatorial, 0.042
3: C1-C2-C4-C5 162°; C5-C6-O7-C8 -125°; C6-O7-C8-C9 -163°; O7-C8-P10-C11 79°; C14-C15-O16-C17 -18°; O16 on C17 equatorial, 0.066
4: C1-C2-C4-C5 -42°; C5-C6-O7-C8 -178°; C6-O7-C8-C9 -80°; O7-C8-P10-C11 -51°; C14-C15-O16-C17 -30°; O16 on C17 axial, 0.069
5: C1-C2-C4-C5 -143°; C5-C6-O7-C8 177°; C6-O7-C8-C9 -79°; O7-C8-P10-C11 48°; C14-C15-O16-C17 -85°; O16 on C17 equatorial, 0.085

CC(=O)O[C@H]1CCN(C(N)=O)C1

1: C1-C2-O4-C5 179°; C2-O4-C5-C6 82°; C7-N8-C9-N10 7°; N8-C9-N10-H21 32°, 0.000
2: C1-C2-O4-C5 -179°; C2-O4-C5-C6 170°; C7-N8-C9-N10 -172°; N8-C9-N10-H21 -29°, 0.002
3: C1-C2-O4-C5 -178°; C2-O4-C5-C6 173°; C7-N8-C9-N10 -172°; N8-C9-N10-H21 -166°, 0.037
4: C1-C2-O4-C5 179°; C2-O4-C5-C6 78°; C7-N8-C9-N10 -9°; N8-C9-N10-H21 -167°, 0.047
5: C1-C2-O4-C5 179°; C2-O4-C5-C6 79°; C7-N8-C9-N10 -175°; N8-C9-N10-H21 -166°, 0.049

COCC(=O)c1cccc(C(C)(C)C)c1

1: C1-O2-C3-C4 65°; O2-C3-C4-O5 -132°; C3-C4-C6-C7 -174°; C9-C10-C11-C12 -124°, 0.000
2: C1-O2-C3-C4 66°; O2-C3-C4-O5 -132°; C3-C4-C6-C7 9°; C9-C10-C11-C12 -121°, 0.006
3: C1-O2-C3-C4 75°; O2-C3-C4-O5 -2°; C3-C4-C6-C7 -1°; C9-C10-C11-C12 0°, 0.022
4: C1-O2-C3-C4 75°; O2-C3-C4-O5 -2°; C3-C4-C6-C7 179°; C9-C10-C11-C12 -180°, 0.030

C=C(C)/C=C/C=C\OC(F)(F)F

1: C1-C2-C4-C5 180°; C4-C5-C6-C7 -180°; C6-C7-O8-C9 180°; C7-O8-C9-F10 -60°, 0.000
2: C1-C2-C4-C5 -180°; C4-C5-C6-C7 0°; C6-C7-O8-C9 -177°; C7-O8-C9-F10 179°, 0.120
3: C1-C2-C4-C5 -33°; C4-C5-C6-C7 -180°; C6-C7-O8-C9 -176°; C7-O8-C9-F10 -60°, 0.141
4: C1-C2-C4-C5 -180°; C4-C5-C6-C7 180°; C6-C7-O8-C9 0°; C7-O8-C9-F10 -61°, 0.222
5: C1-C2-C4-C5 -35°; C4-C5-C6-C7 -3°; C6-C7-O8-C9 177°; C7-O8-C9-F10 -61°, 0.254

C=C(C)/C=C\C=C/OC(F)(F)F

1: C1-C2-C4-C5 -179°; C4-C5-C6-C7 -180°; C6-C7-O8-C9 -179°; C7-O8-C9-F10 180°, 0.000
2: C1-C2-C4-C5 -47°; C4-C5-C6-C7 175°; C6-C7-O8-C9 175°; C7-O8-C9-F10 -59°, 0.010
3: C1-C2-C4-C5 46°; C4-C5-C6-C7 -173°; C6-C7-O8-C9 179°; C7-O8-C9-F10 -179°, 0.010

C=C(C)/C=C\C=C\OC(F)(F)F

1: C1-C2-C4-C5 -180°; C4-C5-C6-C7 180°; C6-C7-O8-C9 180°; C7-O8-C9-F10 -180°, 0.000
2: C1-C2-C4-C5 47°; C4-C5-C6-C7 -176°; C6-C7-O8-C9 180°; C7-O8-C9-F10 -60°, 0.018
3: C1-C2-C4-C5 -179°; C4-C5-C6-C7 180°; C6-C7-O8-C9 0°; C7-O8-C9-F10 -60°, 0.045
4: C1-C2-C4-C5 47°; C4-C5-C6-C7 -176°; C6-C7-O8-C9 -1°; C7-O8-C9-F10 -180°, 0.063